## Proton affinities (calculated, isolated molecules, 298.15 K, from a machine-learned potential, ±2 kJ/mol)

### Cc1nccc(-c2ccccc2)n1

ion formed: atom | proton affinity (kJ/mol)
- Cc1nc(-c2ccccc2)cc[nH+]1: N | 945
- Cc1nccc(-c2ccccc2)[nH+]1: N | 940

### Cc1nccc(C#N)n1

- Cc1nc(C#N)cc[nH+]1: N | 863
- Cc1nccc(C#N)[nH+]1: N | 856
- Cc1nccc(C#[NH+])n1: N | 775

### Cc1nccc(C(C)C)n1

- Cc1nccc(C(C)C)[nH+]1: N | 935
- Cc1nc(C(C)C)cc[nH+]1: N | 935

### Cc1nccc(C2CC2)n1

- Cc1nc(C2CC2)cc[nH+]1: N | 945
- Cc1nccc(C2CC2)[nH+]1: N | 934

### Cc1nccc(N(C)C)n1

- Cc1nc(N(C)C)cc[nH+]1: N | 995
- Cc1nccc(N(C)C)[nH+]1: N | 958
- Cc1nccc([NH+](C)C)n1: N | 901

### Cc1nccc(O)n1

- Cc1nc(O)cc[nH+]1: N | 928
- Cc1nccc(O)[nH+]1: N | 894
- Cc1nccc([OH2+])n1: O | 708

### Clc1ccnc(-c2ccccc2)n1

- Clc1cc[nH+]c(-c2ccccc2)n1: N | 910
- Clc1ccnc(-c2ccccc2)[nH+]1: N | 896

### Clc1nccc(Cc2ccccc2)n1

- Clc1nccc(Cc2ccccc2)[nH+]1: N | 915
- Clc1nc(Cc2ccccc2)cc[nH+]1: N | 900

### FC(F)(F)c1ccnc(-c2ccccc2)n1

- FC(F)(F)c1cc[nH+]c(-c2ccccc2)n1: N | 892
- FC(F)(F)c1ccnc(-c2ccccc2)[nH+]1: N | 886

### FC(F)(F)c1ccnc(C(F)(F)F)n1

- FC(F)(F)c1cc[nH+]c(C(F)(F)F)n1: N | 816
- FC(F)(F)c1ccnc(C(F)(F)F)[nH+]1: N | 813

### FC(F)(F)c1ccnc(Cc2ccccc2)n1

- FC(F)(F)c1cc[nH+]c(Cc2ccccc2)n1: N | 904
- FC(F)(F)c1ccnc(Cc2ccccc2)[nH+]1: N | 898